# Calculated isomers (gas phase, 298.15 K)

## C11H14O (±0.9 kJ/mol)

isomer: enthalpy above the lowest of these (kJ/mol)
C#CC[C@H]1CC[C@H](C(=C)C)C1=O: 0.0
C#CC[C@H]1CC[C@@H](C(=C)C)C1=O: 0.8

## C5H9NO2 (±1.5 kJ/mol)

NCCC(=O)/C=C\O: 0.0
CO[C@](C)(O)CC#N: 8.6
C=C[C@H](O)OC(C)=N: 32.5
NC[C@H](C=O)/C=C\O: 48.1
CN(C)[C@H]1COC1=O: 69.0
COC/C=N/C(C)=O: 70.1
OC[C@H]1N[C@@H]1[C@@H]1CO1: 206.6
CC(C)/C=C/[N+](=O)[O-]: 268.6

## C11H12ClNS (±1 kJ/mol)

C=C[C@H](S/C=C\Cl)c1ccc(N)cc1: 0.0
C=C[C@H](S/C=C/Cl)c1ccc(N)cc1: 4.2

## C12H17F3N4O3S (±4 kJ/mol)

CO[C@H]1CN[C@@](COC(F)(F)F)(NC(=O)c2[nH]cnc2SC)C1: 0.0
CNc1nnoc1N(CF)[C@](C=O)(OC1CCSCC1)C(F)F: 347.9